Deprotonation enthalpies, calculated (isolated molecules, 298.15 K, ±2 kJ/mol)

**O=S(=O)(NCC1CC1)c1cccc(C(F)(F)F)c1**

ion formed	atom	deprotonation enthalpy (kJ/mol)
O=S(=O)([N-]CC1CC1)c1cccc(C(F)(F)F)c1	N	1408.1

**CS(=O)(=O)c1nc2ccc([N+](=O)[O-])cc2[nH]1**

ion formed	atom	deprotonation enthalpy (kJ/mol)
CS(=O)(=O)c1nc2ccc([N+](=O)[O-])cc2[n-]1	N	1319.5
[CH2-]S(=O)(=O)c1nc2ccc([N+](=O)[O-])cc2[nH]1	C	1443.3

**NC(=O)COc1cccc(C=O)c1**

ion formed	atom	deprotonation enthalpy (kJ/mol)
[NH-]C(=O)COc1cccc(C=O)c1	N	1463.4
NC(=O)[CH-]Oc1cccc(C=O)c1	C	1519.4

**N#CCCCCCBr**

ion formed	atom	deprotonation enthalpy (kJ/mol)
N#C[CH-]CCCCBr	C	1542.4

**CC(=O)c1ccc2cc(C)oc2c1**

ion formed	atom	deprotonation enthalpy (kJ/mol)
[CH2-]C(=O)c1ccc2cc(C)oc2c1	C	1519.9

**CC(=O)c1cc2cccc(C(C)C)c2[nH]1**

ion formed	atom	deprotonation enthalpy (kJ/mol)
CC(=O)c1cc2cccc(C(C)C)c2[n-]1	N	1424.3
[CH2-]C(=O)c1cc2cccc(C(C)C)c2[nH]1	C	1490.9

**CSc1cccc(NCC2(C)CCCCC(P(C)C)C2)c1**

ion formed	atom	deprotonation enthalpy (kJ/mol)
CSc1cccc([N-]CC2(C)CCCCC(P(C)C)C2)c1	N	1476.5

**C#CCC(C=O)CC(=C)C**

ion formed	atom	deprotonation enthalpy (kJ/mol)
C#CC[C-](C=O)CC(=C)C	C	1484.1
[C-]#CCC(C=O)CC(=C)C	C	1554.2

**CN(C)COC(=O)C(O)F**

ion formed	atom	deprotonation enthalpy (kJ/mol)
CN(C)COC(=O)C([O-])F	O	1458.5
CN(C)COC(=O)[C-](O)F	C	1569.5